Electron affinities of radicals, calculated (isolated molecules, 298.15 K, ±0.5 kcal/mol)

{"radical": "N[C](F)C(=O)NCCc1ccccc1", "anion": "N[C-](F)C(=O)NCCc1ccccc1", "electron_affinity_kcal_per_mol": 28.8}
{"radical": "[CH2]C(=O)OC1CCCCC1Cl", "anion": "[CH2-]C(=O)OC1CCCCC1Cl", "electron_affinity_kcal_per_mol": 47.4}
{"radical": "CC(=O)OCC(Cl)C[CH]C=O", "anion": "CC(=O)OCC(Cl)C[CH-]C=O", "electron_affinity_kcal_per_mol": 52.3}
{"radical": "[CH2]C(=O)OCC(Cl)CCC=O", "anion": "[CH2-]C(=O)OCC(Cl)CCC=O", "electron_affinity_kcal_per_mol": 54.4}
{"radical": "NC(F)C(=O)[N]CCc1ccccc1", "anion": "NC(F)C(=O)[N-]CCc1ccccc1", "electron_affinity_kcal_per_mol": 74.5}
{"radical": "C=CCOP(=O)(O)OP([O])(=O)O", "anion": "C=CCOP(=O)(O)OP(=O)([O-])O", "electron_affinity_kcal_per_mol": 122.5}
{"radical": "C=CCOP([O])(=O)OP(=O)(O)O", "anion": "C=CCOP(=O)([O-])OP(=O)(O)O", "electron_affinity_kcal_per_mol": 129.3}